**Computed conformers (isolated molecules, atoms numbered as in the SMILES, hydrogens last, machine-learned potential, ±0.4 kJ/mol)**

C[C@H](N)C(=O)NCC=O:

| conformer | shape | relative energy (kJ/mol) |
| --- | --- | --- |
| 1 | C1-C2-N3-H14 161°; C1-C2-C4-O5 -74°; C2-C4-N6-C7 -175°; C4-N6-C7-C8 170°; N6-C7-C8-O9 1° | 0.0 |
| 2 | C1-C2-N3-H14 78°; C1-C2-C4-O5 -41°; C2-C4-N6-C7 169°; C4-N6-C7-C8 -100°; N6-C7-C8-O9 -2° | 5.0 |
| 3 | C1-C2-N3-H14 174°; C1-C2-C4-O5 88°; C2-C4-N6-C7 175°; C4-N6-C7-C8 -175°; N6-C7-C8-O9 1° | 6.3 |
| 4 | C1-C2-N3-H14 80°; C1-C2-C4-O5 -39°; C2-C4-N6-C7 176°; C4-N6-C7-C8 95°; N6-C7-C8-O9 146° | 6.9 |
| 5 | C1-C2-N3-H14 39°; C1-C2-C4-O5 84°; C2-C4-N6-C7 176°; C4-N6-C7-C8 -178°; N6-C7-C8-O9 -1° | 9.1 |

19
C[C@H](N)C(=O)NCC=O conformer 1, 0.0 kJ/mol
C -0.2149 -0.3414 -2.4287
C -0.8516 -0.8138 -1.1298
N -1.9111 0.1121 -0.7381
C 0.2355 -0.8920 -0.0656
O 1.0638 -1.7897 -0.0683
N 0.2358 0.1061 0.8408
C 1.2730 0.2021 1.8217
C 1.1903 1.5051 2.5589
O 0.3485 2.3432 2.3474
H 0.6298 -0.9767 -2.6825
H -0.9388 -0.3814 -3.2426
H 0.1317 0.6866 -2.3234
H -1.1991 -1.8417 -1.2637
H -2.5479 -0.3188 -0.0815
H -2.4543 0.3829 -1.5461
H -0.4378 0.8522 0.7511
H 2.2638 0.1181 1.3646
H 1.2199 -0.6085 2.5561
H 1.9635 1.6557 3.3298

19
C[C@H](N)C(=O)NCC=O conformer 2, 5.0 kJ/mol
C 1.4818 -0.8989 -2.0203
C 1.2397 -0.3974 -0.6042
N 1.3998 -1.4096 0.4400
C -0.1273 0.2780 -0.5145
O -0.5331 1.0127 -1.3995
N -0.8291 0.0026 0.6126
C -2.0029 0.7563 0.9315
C -1.7615 1.8404 1.9535
O -0.7025 2.0399 2.4913
H 2.5017 -1.2682 -2.1181
H 1.3167 -0.1017 -2.7401
H 0.7953 -1.7143 -2.2534
H 1.9499 0.4030 -0.3842
H 2.3803 -1.5649 0.6259
H 1.0203 -2.2944 0.1255
H -0.3112 -0.4730 1.3354
H -2.3665 1.2239 0.0147
H -2.8029 0.1133 1.3085
H -2.6487 2.4524 2.1955

19
C[C@H](N)C(=O)NCC=O conformer 3, 6.3 kJ/mol
C 0.8181 2.1283 -0.5317
C 1.3746 0.7349 -0.2618
N 2.5502 0.5166 -1.0859
C 0.2718 -0.2867 -0.5301
O 0.0885 -0.7699 -1.6358
N -0.5180 -0.5941 0.5260
C -1.6545 -1.4532 0.3747
C -2.4176 -1.5371 1.6632
O -2.0984 -0.9421 2.6638
H -0.0555 2.3353 0.0851
H 1.5854 2.8709 -0.3274
H 0.5250 2.2099 -1.5783
H 1.6760 0.6654 0.7856
H 2.9831 -0.3652 -0.8416
H 2.2442 0.4121 -2.0473
H -0.3761 -0.1773 1.4311
H -2.3281 -1.0956 -0.4103
H -1.3628 -2.4645 0.0755
H -3.3059 -2.1876 1.6452

19
C[C@H](N)C(=O)NCC=O conformer 4, 6.9 kJ/mol
C 0.3865 2.1946 1.2365
C -0.5244 1.4021 0.3118
N -1.6569 0.7559 0.9787
C 0.2926 0.3858 -0.4865
O 1.4018 0.6512 -0.9197
N -0.3249 -0.7984 -0.7028
C 0.2856 -1.8272 -1.5038
C 1.0412 -2.8276 -0.6579
O 1.1241 -3.9993 -0.9253
H 1.2189 2.6186 0.6820
H 0.7943 1.5422 2.0102
H -0.1729 2.9943 1.7195
H -0.9385 2.0740 -0.4436
H -2.3944 1.4263 1.1432
H -1.3715 0.4135 1.8882
H -1.2414 -0.9057 -0.2993
H 1.0085 -1.3478 -2.1672
H -0.4565 -2.3505 -2.1021
H 1.5280 -2.4018 0.2381

C=CO[C@H](/C=C/O)COC:

| conformer | shape | relative energy (kJ/mol) |
| --- | --- | --- |
| 1 | C1-C2-O3-C4 7°; C2-O3-C4-C5 -83°; O3-C4-C5-C6 -3°; C5-C6-O7-H17 1°; O3-C4-C8-O9 -176° | 0.0 |
| 2 | C1-C2-O3-C4 9°; C2-O3-C4-C5 -84°; O3-C4-C5-C6 -2°; C5-C6-O7-H17 -177°; O3-C4-C8-O9 -176° | 4.4 |
| 3 | C1-C2-O3-C4 9°; C2-O3-C4-C5 -84°; O3-C4-C5-C6 0°; C5-C6-O7-H17 2°; O3-C4-C8-O9 -177° | 5.7 |
| 4 | C1-C2-O3-C4 -1°; C2-O3-C4-C5 -156°; O3-C4-C5-C6 4°; C5-C6-O7-H17 180°; O3-C4-C8-O9 -170° | 5.9 |
| 5 | C1-C2-O3-C4 -1°; C2-O3-C4-C5 -156°; O3-C4-C5-C6 5°; C5-C6-O7-H17 0°; O3-C4-C8-O9 -175° | 6.8 |

C=CO[C@H](/C=C\O)COC:

| conformer | shape | relative energy (kJ/mol) |
| --- | --- | --- |
| 1 | C1-C2-O3-C4 -1°; C2-O3-C4-C5 -157°; O3-C4-C5-C6 170°; C5-C6-O7-H17 18°; O3-C4-C8-O9 -161°; hydrogen bond O7-H···O9 1.82 Å | 0.0 |
| 2 | C1-C2-O3-C4 5°; C2-O3-C4-C5 -78°; O3-C4-C5-C6 -30°; C5-C6-O7-H17 6°; O3-C4-C8-O9 -174° | 4.1 |
| 3 | C1-C2-O3-C4 6°; C2-O3-C4-C5 -79°; O3-C4-C5-C6 -31°; C5-C6-O7-H17 6°; O3-C4-C8-O9 -68° | 4.7 |
| 4 | C1-C2-O3-C4 -2°; C2-O3-C4-C5 -156°; O3-C4-C5-C6 -1°; C5-C6-O7-H17 0°; O3-C4-C8-O9 -169° | 5.1 |
| 5 | C1-C2-O3-C4 -1°; C2-O3-C4-C5 -150°; O3-C4-C5-C6 -117°; C5-C6-O7-H17 13°; O3-C4-C8-O9 70°; hydrogen bond O7-H···O9 1.68 Å | 6.1 |

CSC/C=C/c1cccc(C=O)c1:

| conformer | shape | relative energy (kJ/mol) |
| --- | --- | --- |
| 1 | C1-S2-C3-C4 67°; S2-C3-C4-C5 -113°; C4-C5-C6-C7 3°; C9-C10-C11-O12 -180° | 0.0 |
| 2 | C1-S2-C3-C4 -67°; S2-C3-C4-C5 111°; C4-C5-C6-C7 -168°; C9-C10-C11-O12 0° | 0.5 |
| 3 | C1-S2-C3-C4 66°; S2-C3-C4-C5 -112°; C4-C5-C6-C7 -172°; C9-C10-C11-O12 -179° | 0.8 |
| 4 | C1-S2-C3-C4 67°; S2-C3-C4-C5 -112°; C4-C5-C6-C7 -15°; C9-C10-C11-O12 0° | 0.8 |
| 5 | C1-S2-C3-C4 -171°; S2-C3-C4-C5 -111°; C4-C5-C6-C7 -3°; C9-C10-C11-O12 179° | 7.3 |

CSC/C=C\c1cccc(C=O)c1:

| conformer | shape | relative energy (kJ/mol) |
| --- | --- | --- |
| 1 | C1-S2-C3-C4 68°; S2-C3-C4-C5 -110°; C4-C5-C6-C7 133°; C9-C10-C11-O12 180° | 0.0 |
| 2 | C1-S2-C3-C4 -176°; S2-C3-C4-C5 -102°; C4-C5-C6-C7 -143°; C9-C10-C11-O12 2° | 0.0 |
| 3 | C1-S2-C3-C4 -68°; S2-C3-C4-C5 111°; C4-C5-C6-C7 50°; C9-C10-C11-O12 180° | 0.4 |
| 4 | C1-S2-C3-C4 175°; S2-C3-C4-C5 102°; C4-C5-C6-C7 -39°; C9-C10-C11-O12 1° | 1.3 |

C#CN1CC[C@]2(F)[C@H](SC)[C@]12/C(S)=N/[C@@H]1C[C@@H](B(O)O)C[C@H]1Br:

| conformer | shape | relative energy (kJ/mol) |
| --- | --- | --- |
| 1 | C6-C8-S9-C10 -153°; C8-C11-C12-S13 171°; C11-C12-S13-H33 12°; C12-N14-C15-C16 -85°; C16-C17-B18-O19 146° | 0.0 |
| 2 | C6-C8-S9-C10 -153°; C8-C11-C12-S13 169°; C11-C12-S13-H33 14°; C12-N14-C15-C16 -86°; C16-C17-B18-O19 174° | 2.2 |
| 3 | C6-C8-S9-C10 81°; C8-C11-C12-S13 179°; C11-C12-S13-H33 -169°; C12-N14-C15-C16 -85°; C16-C17-B18-O19 11° | 13.5 |
| 4 | C6-C8-S9-C10 -153°; C8-C11-C12-S13 176°; C11-C12-S13-H33 176°; C12-N14-C15-C16 -136°; C16-C17-B18-O19 -80° | 15.1 |
| 5 | C6-C8-S9-C10 -151°; C8-C11-C12-S13 -60°; C11-C12-S13-H33 -13°; C12-N14-C15-C16 -124°; C16-C17-B18-O19 -9° | 25.4 |